## Enthalpies of isomers of C7H8N2O, computed (gas phase, 298.15 K, machine-learned potential, ±0.2 kcal/mol)

isomer	ΔH relative to the lowest isomer listed (kcal/mol)
N#CC/N=C/C=C/[C@H]1CO1	0.0
N#CC/N=C/C=C\[C@H]1CO1	2.2
N#CC/N=C\C=C\[C@H]1CO1	2.7
N#CC/N=C\C=C/[C@H]1CO1	5.7